## Reaction enthalpies from bond strengths (computed, isolated molecules, 298.15 K, bond dissociation enthalpies in kJ/mol, machine-learned potential, ±2 kJ/mol)

CC(=O)c1cc(S(C)(=O)=O)no1 + S → CS + CS(=O)(=O)c1cc(C=O)on1; broken C-C in CC(=O)c1cc(S(C)(=O)=O)no1 373.7, S-H in S 380.5; formed C-S in CS 311.1, C-H in CS(=O)(=O)c1cc(C=O)on1 387.6; ΔH 754.2 - 698.7 = 55.5 kJ/mol

COC(=O)C1CCN(C)C1 + F → CN1CCC(F)C1 + COC=O; broken C-C in COC(=O)C1CCN(C)C1 382.4, F-H in F 570.3; formed C-F in CN1CCC(F)C1 471.6, C-H in COC=O 415.9; ΔH 952.7 - 887.5 = 65.2 kJ/mol

C#Cc1ccnc(Cc2ccccc2)n1 + O → C#Cc1ccnc(O)n1 + Cc1ccccc1; broken C-C in C#Cc1ccnc(Cc2ccccc2)n1 377.9, O-H in O 496.4; formed C-O in C#Cc1ccnc(O)n1 494.2, C-H in Cc1ccccc1 374.7; ΔH 874.3 - 868.9 = 5.4 kJ/mol

CCc1cc(OC(C)=O)no1 + S → CC(=O)OS + CCc1ccno1; broken O-C in CCc1cc(OC(C)=O)no1 428.6, S-H in S 380.5; formed O-S in CC(=O)OS 255.4, C-H in CCc1ccno1 486.9; ΔH 809.1 - 742.3 = 66.8 kJ/mol

COC(=O)CN=CCF + Cl → COC(=O)C(Cl)N=CCF + [H][H]; broken C-H in COC(=O)CN=CCF 357.6, Cl-H in Cl 431.1; formed C-Cl in COC(=O)C(Cl)N=CCF 282.2, H-H in [H][H] 435.4; ΔH 788.7 - 717.6 = 71.1 kJ/mol